Heats of reaction (computed, isolated molecules, 298.15 K, machine-learned potential, ±0.03 eV)

| reaction | type | ΔH (eV) |
| --- | --- | --- |
| Cn1nnc(C(F)F)n1 + ClCl -> Cn1nnc(C(F)(F)Cl)n1 + Cl | chlorination of a saturated carbon | -1.166 |
| C=C(C)C1CC=CCC1 + ClCl -> C=C(C)C1CC=CCC1Cl + Cl | chlorination of a saturated carbon | -1.380 |
| CSN1CCC(O)C1 -> CSN1C=CCC1 + O | loss of water | 0.305 |
| CC#CC1CNC1=O + C -> C#CC1CNC1=O + CC | exchange of groups with methane | 0.318 |